**Calculated conformers (isolated molecules, atoms numbered as in the SMILES, hydrogens last, machine-learned potential, ±0.1 kcal/mol)**

O=S(=O)(c1conn1)[C@@H]1[C@@H](CO)[C@H](O)C[C@@H]2[C@H](B(O)O)[C@H]21

conformer  shape                                                                                                                                                                                                                                                  energy above the lowest (kcal/mol)
1          O1-S2-C4-C5 126°; O1-S2-C9-C10 -79°; C9-C10-C11-O12 45°; C10-C11-O12-H27 -89°; C10-C13-O14-H29 -74°; S2 on C9 equatorial; C11 on C10 equatorial; O14 on C13 equatorial; C17 on C16 equatorial; C17 on C21 equatorial; hydrogen bond O12-H···O1 2.23 Å  0.00
2          O1-S2-C4-C5 126°; O1-S2-C9-C10 -81°; C9-C10-C11-O12 59°; C10-C11-O12-H27 -168°; C10-C13-O14-H29 -74°; S2 on C9 equatorial; C11 on C10 equatorial; O14 on C13 equatorial; C17 on C16 equatorial; C17 on C21 equatorial                                  1.09
3          O1-S2-C4-C5 -139°; O1-S2-C9-C10 -47°; C9-C10-C11-O12 -46°; C10-C11-O12-H27 -42°; C10-C13-O14-H29 53°; hydrogen bond O12-H···O1 2.26 Å                                                                                                                  5.69
4          O1-S2-C4-C5 -143°; O1-S2-C9-C10 -49°; C9-C10-C11-O12 -171°; C10-C11-O12-H27 75°; C10-C13-O14-H29 58°                                                                                                                                                   6.65
5          O1-S2-C4-C5 -128°; O1-S2-C9-C10 -44°; C9-C10-C11-O12 56°; C10-C11-O12-H27 -174°; C10-C13-O14-H29 -73°; S2 on C9 equatorial; C11 on C10 equatorial; O14 on C13 equatorial; C17 on C16 equatorial; C17 on C21 equatorial                                 6.94

O=S(=O)(c1conn1)[C@@H]1[C@@H](CO)[C@H](O)C[C@H]2[C@@H](B(O)O)[C@H]21

conformer  shape                                                                                                                                  energy above the lowest (kcal/mol)
1          O1-S2-C4-C5 -13°; O1-S2-C9-C10 -67°; C9-C10-C11-O12 63°; C10-C11-O12-H27 -171°; C10-C13-O14-H29 -59°                                   0.00
2          O1-S2-C4-C5 30°; O1-S2-C9-C10 167°; C9-C10-C11-O12 52°; C10-C11-O12-H27 82°; C10-C13-O14-H29 55°; hydrogen bond O20-H···O1 1.94 Å      0.42
3          O1-S2-C4-C5 0°; O1-S2-C9-C10 -61°; C9-C10-C11-O12 44°; C10-C11-O12-H27 -87°; C10-C13-O14-H29 -171°; hydrogen bond O12-H···O1 2.15 Å    2.89
4          O1-S2-C4-C5 -1°; O1-S2-C9-C10 -174°; C9-C10-C11-O12 72°; C10-C11-O12-H27 -56°; C10-C13-O14-H29 175°; hydrogen bond O12-H···O20 2.20 Å  3.42
5          O1-S2-C4-C5 -117°; O1-S2-C9-C10 163°; C9-C10-C11-O12 64°; C10-C11-O12-H27 -174°; C10-C13-O14-H29 77°                                   4.65